## Calculated isomers (isolated molecules, 298.15 K)

### C5H7NO4 (±0.02 eV)

isomer	ΔH relative to the lowest isomer listed (eV)
N#C[C@](O)(CCO)C(=O)O	0.000
O=CCC(CC=O)[N+](=O)[O-]	3.091
CC(C)C(=O)C(=O)[N+](=O)[O-]	3.204

### C7H15N3O (±0.02 eV)

isomer	ΔH relative to the lowest isomer listed (eV)
CN(C)[C@H]1CC(=O)N(CN)C1	0.000
NCN1CN[C@H]2COCC[C@H]21	0.929
NN[C@H]1COC[C@@H]2CCN[C@@H]21	1.593
NN[C@H]1CCC[C@H](/C=N\O)C1	2.296

### C11H7FO (±0.02 eV)

isomer	ΔH relative to the lowest isomer listed (eV)
O=Cc1ccc2cccc(F)c2c1	0.000
O=Cc1cccc2ccc(F)cc12	0.049
C#CC(=C=O)Cc1ccc(F)cc1	2.796

### C4H6ClNO2 (±0.008 eV)

isomer	ΔH relative to the lowest isomer listed (eV)
O=C(O)C/C=N/CCl	0.000
O=C(O)C/C=N\CCl	0.124

### C8H13NO (±0.009 eV)

isomer	ΔH relative to the lowest isomer listed (eV)
C=C(C)/C(C[C@H]1CO1)=N/C	0.000
C=C(C)/C(C[C@H]1CO1)=N\C	0.068

### C11H9NO2 (±0.01 eV)

isomer	ΔH relative to the lowest isomer listed (eV)
N#C[C@H]1C(=O)OC[C@@H]1c1ccccc1	0.000
N#C[C@H]1C(=O)OC[C@H]1c1ccccc1	0.039